Distorted molecules, calculated positions (Å), displacements from the relaxed shape (Å), forces (eV/Å, ±0.009) and work on the way back, half of force times distance (eV). Atoms in the order of the SMILES, hydrogens last

CC#C/C=C/C=C/C(F)(F)F

{"atoms": ["C", "C", "C", "C", "C", "C", "C", "C", "F", "F", "F", "H", "H", "H", "H", "H", "H", "H"],
 "positions": [[-3.445, -0.884, 3.15], [-2.539, -0.4, 2.085], [-1.785, -0.019, 1.206], [-0.956, 0.484, 0.215], [0.227, -0.005, -0.085], [1.096, 0.505, -1.174], [2.23, -0.064, -1.465], [3.123, 0.492, -2.575], [4.333, 0.893, -2.119], [2.608, 1.557, -3.168], [3.424, -0.37, -3.506], [-3.564, -0.087, 3.903], [-3.006, -1.743, 3.607], [-4.438, -1.179, 2.672], [-1.265, 1.357, -0.356], [0.602, -0.892, 0.443], [0.725, 1.36, -1.755], [2.698, -0.902, -0.969]],
 "displacements": [[-0.002, -0.005, 0.032], [0.008, -0.005, 0.011], [0.016, -0.019, -0.002], [-0.009, -0.006, 0.03], [-0.02, 0.05, 0.034], [0.007, 0.029, -0.006], [-0.048, -0.02, 0.022], [-0.014, -0.017, -0.005], [0.001, 0.003, -0.023], [0.015, -0.01, 0.006], [0.046, 0.041, 0.011], [0.05, 0.019, 0.038], [0.013, 0.006, -0.009], [-0.033, -0.016, -0.023], [0.025, 0.003, 0.016], [0.003, 0.025, 0.01], [0.001, 0.023, -0.042], [0.009, 0.002, 0.008]],
 "forces": [[-0.767, 0.688, -1.331], [0.221, 0.096, -0.309], [-1.509, -0.606, 1.673], [-0.328, 1.375, -0.893], [2.271, -1.151, -0.803], [-2.654, 0.591, 1.177], [2.876, -0.117, -1.643], [0.362, 0.658, 1.201], [-0.171, 0.005, 0.727], [-0.631, 0.456, -0.246], [-0.289, -1.401, -1.012], [-0.227, -0.449, -0.324], [0.134, -0.584, 0.402], [1.215, 0.49, 0.877], [-0.304, -0.042, 0.162], [-0.141, 0.421, -0.166], [0.267, -0.359, 0.283], [-0.324, -0.069, 0.225]],
 "work": [[0.022], [0.001], [0.008], [0.016], [0.065], [0.004], [0.086], [0.011], [0.008], [0.008], [0.041], [0.016], [0.003], [0.034], [0.003], [-0.004], [0.01], [0.001]]}

Sum of the work: 0.333 eV. Energy above the relaxed shape: 0.335 eV

CO/C(CO)=N/Cc1ccc([N+](=O)[O-])cc1

{"atoms": ["C", "O", "C", "C", "O", "N", "C", "C", "C", "C", "C", "N", "O", "O", "C", "C", "H", "H", "H", "H", "H", "H", "H", "H", "H", "H", "H", "H"],
 "positions": [[3.484, -0.422, -1.378], [2.618, -1.383, -2.049], [1.349, -1.456, -1.64], [0.687, -2.503, -2.463], [1.481, -3.407, -3.133], [0.863, -0.715, -0.796], [-0.569, -0.829, -0.484], [-0.917, 0.188, 0.551], [-0.055, 1.22, 1.059], [-0.566, 2.104, 2.011], [-1.852, 2.106, 2.26], [-2.302, 3.141, 3.255], [-1.512, 3.928, 3.772], [-3.458, 3.105, 3.506], [-2.7, 1.256, 1.798], [-2.315, 0.239, 0.813], [4.469, -0.443, -1.869], [3.435, -0.564, -0.332], [3.016, 0.624, -1.62], [0.113, -3.148, -1.67], [-0.051, -2.12, -3.153], [2.332, -3.09, -3.26], [-1.124, -0.735, -1.339], [-0.671, -1.828, -0.058], [0.974, 1.069, 0.866], [0.206, 2.779, 2.44], [-3.737, 1.234, 2.025], [-2.975, -0.404, 0.415]],
 "displacements": [[0.032, -0.034, 0.001], [-0.059, 0.017, -0.023], [-0.039, 0.019, 0.013], [0.033, 0.046, -0.044], [-0.009, 0.033, -0.023], [-0.044, -0.03, -0.006], [-0.072, -0.005, -0.026], [0.036, -0.04, 0.028], [0.008, 0.096, -0.047], [-0.055, 0.03, -0.005], [0.008, -0.006, -0.069], [0.038, 0.027, -0.032], [0.004, 0.052, 0.0], [0.077, -0.021, -0.037], [0.074, 0.023, 0.035], [-0.008, -0.055, -0.046], [0.024, 0.022, -0.06], [-0.043, 0.002, -0.024], [-0.005, 0.032, -0.053], [0.066, -0.023, 0.049], [-0.013, -0.075, -0.048], [-0.001, -0.09, -0.017], [0.001, 0.016, 0.015], [0.023, -0.02, -0.038], [-0.007, -0.003, 0.026], [0.044, 0.001, -0.038], [0.078, -0.064, -0.008], [0.03, -0.005, 0.008]],
 "forces": [[-1.81, 2.234, -2.423], [1.873, 0.381, 0.435], [1.191, -1.114, -2.541], [-2.022, -2.092, 2.062], [-1.491, -1.488, -0.219], [-1.073, 1.804, 1.782], [3.629, -0.6, 2.313], [-2.042, 1.335, -0.645], [-1.892, -2.348, 0.429], [5.993, 0.187, -1.873], [0.353, 4.025, 3.612], [1.611, -0.132, -0.205], [0.248, -0.524, -0.627], [-2.875, 0.144, 0.707], [-3.712, -5.467, -4.22], [4.112, 4.531, 3.84], [-0.497, -0.458, 0.517], [0.353, -0.258, 0.975], [0.941, -1.72, 0.661], [0.549, 1.117, -1.376], [-0.317, 0.566, -0.004], [2.276, 1.142, -0.214], [-1.644, 0.279, -2.014], [-0.582, -0.103, 0.004], [0.851, 0.419, -0.221], [-1.255, -0.263, -0.034], [-0.537, 0.503, 0.495], [-2.232, -2.103, -1.214]],
 "work": [[0.068], [0.057], [0.05], [0.127], [0.015], [0.009], [0.159], [0.072], [0.13], [0.157], [0.135], [-0.032], [0.013], [0.125], [0.274], [0.229], [0.027], [0.02], [0.047], [0.028], [0.019], [0.051], [0.014], [0.006], [0.006], [0.027], [0.039], [0.033]]}

Sum of the work: 1.908 eV. Energy above the relaxed shape: 1.881 eV

CN(C)/C=C\S(C)(=O)=O

{"atoms": ["C", "N", "C", "C", "C", "S", "C", "O", "O", "H", "H", "H", "H", "H", "H", "H", "H", "H", "H", "H"],
 "positions": [[-0.271, 0.103, 1.809], [0.801, -0.588, 1.254], [1.927, -0.837, 2.076], [0.861, -0.915, -0.023], [-0.013, -0.542, -1.119], [-1.222, 0.639, -1.105], [-1.408, 1.052, -2.812], [-2.436, 0.094, -0.612], [-0.734, 1.875, -0.54], [-1.23, -0.089, 1.409], [-0.209, 1.174, 1.843], [-0.338, -0.229, 2.955], [2.488, 0.205, 2.29], [2.686, -1.402, 1.557], [1.725, -1.313, 2.942], [1.608, -1.645, -0.353], [0.089, -1.107, -2.013], [-1.646, 0.153, -3.347], [-2.156, 1.777, -2.906], [-0.41, 1.46, -3.282]],
 "displacements": [[0.025, -0.008, -0.081], [0.006, -0.003, 0.017], [-0.047, -0.023, 0.034], [0.043, -0.032, 0.053], [-0.011, -0.015, -0.022], [0.02, -0.045, 0.003], [-0.028, 0.022, 0.023], [0.076, -0.058, 0.072], [0.025, 0.002, -0.085], [0.006, 0.048, 0.005], [-0.039, -0.019, -0.025], [0.001, 0.0, 0.031], [0.016, 0.079, 0.0], [0.01, 0.039, 0.06], [0.026, 0.001, -0.029], [-0.019, -0.09, -0.014], [-0.054, -0.093, 0.036], [0.044, 0.021, 0.015], [-0.007, -0.017, 0.006], [0.02, 0.054, -0.077]],
 "forces": [[-1.0, 0.251, 4.609], [0.641, -0.76, -0.72], [3.092, 3.94, -1.887], [-2.25, 0.173, -4.222], [2.666, -1.06, 3.021], [0.813, 1.966, -0.76], [3.115, -0.692, -1.127], [-1.309, -0.335, 0.304], [-0.001, -0.285, 0.636], [-0.726, -0.725, -0.821], [0.575, 0.626, -0.194], [0.081, 0.626, -2.273], [-1.247, -2.15, -0.067], [-0.023, -0.29, -0.375], [-1.018, -1.303, 2.894], [-0.083, 0.376, 0.56], [0.1, -0.239, -0.526], [-0.405, -0.377, -0.387], [-1.155, 0.977, 0.045], [-1.866, -0.718, 1.29]],
 "work": [[0.2], [0.003], [0.15], [0.163], [0.04], [0.037], [0.064], [0.029], [0.027], [0.022], [0.015], [0.035], [0.095], [0.017], [0.056], [0.02], [0.001], [0.016], [0.004], [0.088]]}

Sum of the work: 1.082 eV. Energy above the relaxed shape: 1.125 eV

CC(=O)N[C@@H]1C=C1C(C)=O

{"atoms": ["C", "C", "O", "N", "C", "C", "C", "C", "C", "O", "H", "H", "H", "H", "H", "H", "H", "H", "H"],
 "positions": [[1.706, 2.918, 0.358], [0.724, 2.019, 0.883], [0.637, 1.457, 2.057], [-0.225, 1.585, -0.044], [-1.137, 0.606, 0.348], [-0.75, -0.512, 1.154], [-1.006, -1.057, 0.036], [-0.741, -1.743, -1.101], [-0.533, -3.251, -0.964], [-0.783, -1.356, -2.332], [2.84, 2.509, 0.434], [1.728, 3.835, 0.98], [1.533, 3.082, -0.747], [-0.098, 1.969, -0.828], [-2.372, 0.907, 0.408], [-0.585, -0.859, 2.189], [-1.264, -3.844, -0.367], [-0.356, -4.012, -1.848], [0.336, -3.401, -0.326]],
 "displacements": [[-0.024, 0.041, 0.043], [-0.035, 0.16, 0.026], [-0.223, 0.043, 0.069], [0.009, 0.102, -0.05], [0.052, 0.151, 0.026], [0.019, 0.165, -0.041], [-0.101, -0.101, 0.105], [0.005, 0.119, 0.112], [-0.055, 0.054, -0.07], [0.041, 0.078, 0.013], [0.101, 0.019, 0.0], [0.081, 0.053, 0.066], [-0.023, -0.043, -0.017], [0.117, 0.138, 0.109], [-0.161, 0.093, 0.045], [-0.105, 0.07, -0.008], [0.043, -0.131, -0.051], [-0.004, -0.144, -0.035], [-0.081, -0.017, -0.05]],
 "forces": [[3.951, 1.067, -0.842], [-2.924, -5.234, 3.953], [1.277, 2.925, -3.66], [0.847, -2.338, 8.49], [-4.981, -0.715, -1.076], [0.174, -0.979, 4.579], [-0.032, 4.356, -0.845], [-0.661, -4.135, -7.605], [0.64, -2.808, 0.319], [0.277, 0.328, 4.113], [-2.772, 0.58, -0.006], [-0.112, -0.289, -0.737], [0.205, 0.326, 1.352], [0.132, 2.918, -7.957], [3.77, -0.517, -0.252], [0.307, 0.781, -0.646], [-0.21, 1.121, -0.232], [-0.356, 2.506, 0.986], [0.468, 0.107, 0.066]],
 "work": [[0.044], [0.316], [0.206], [0.328], [0.197], [0.173], [0.263], [0.674], [0.105], [-0.045], [0.134], [0.037], [0.021], [0.225], [0.333], [-0.014], [0.072], [0.197], [0.022]]}

Sum of the work: 3.286 eV. Energy above the relaxed shape: 3.511 eV